# Computed conformers (isolated molecules, atoms numbered as in the SMILES, hydrogens last, machine-learned potential, ±0.4 kJ/mol)

## CN(C)c1sncc1[C@](O)(Cl)NN

conformer: shape | ΔE (kJ/mol)
- 1: C1-N2-C4-S5 82°; C7-C8-C9-O10 11°; C8-C9-O10-H21 165°; C8-C9-N12-N13 -179°; C9-N12-N13-H23 154° | 0.00
- 2: C1-N2-C4-S5 -5°; C7-C8-C9-O10 -108°; C8-C9-O10-H21 162°; C8-C9-N12-N13 -176°; C9-N12-N13-H23 154° | 4.36
- 3: C1-N2-C4-S5 101°; C7-C8-C9-O10 150°; C8-C9-O10-H21 20°; C8-C9-N12-N13 176°; C9-N12-N13-H23 -42° | 6.51
- 4: C1-N2-C4-S5 -91°; C7-C8-C9-O10 -154°; C8-C9-O10-H21 -25°; C8-C9-N12-N13 -68°; C9-N12-N13-H23 162° | 9.29

## C=CC1(P(C)C)CC1

- 1: C1-C2-C3-P4 -108°; C2-C3-P4-C5 56° | 0.00
- 2: C1-C2-C3-P4 -120°; C2-C3-P4-C5 80° | 7.71
- 3: C1-C2-C3-P4 -109°; C2-C3-P4-C5 -70° | 12.91

## CC(=O)O[C@H](CC1CC1)C(=O)NCBr

- 1: C1-C2-O4-C5 179°; C2-O4-C5-C6 -81°; O4-C5-C6-C7 -61°; C5-C6-C7-C8 86°; O4-C5-C10-O11 -177° | 0.00
- 2: C1-C2-O4-C5 174°; C2-O4-C5-C6 -147°; O4-C5-C6-C7 65°; C5-C6-C7-C8 -88°; O4-C5-C10-O11 112°; hydrogen bond N12-H···O3 2.07 Å | 3.69
- 3: C1-C2-O4-C5 -175°; C2-O4-C5-C6 -176°; O4-C5-C6-C7 -179°; C5-C6-C7-C8 -144°; O4-C5-C10-O11 36° | 3.70
- 4: C1-C2-O4-C5 -173°; C2-O4-C5-C6 -172°; O4-C5-C6-C7 -63°; C5-C6-C7-C8 -160°; O4-C5-C10-O11 23° | 8.00
- 5: C1-C2-O4-C5 171°; C2-O4-C5-C6 -105°; O4-C5-C6-C7 63°; C5-C6-C7-C8 -89°; O4-C5-C10-O11 104° | 18.74

## O=C(CCl)OCF

- 1: O1-C2-C3-Cl4 -5°; O1-C2-O5-C6 -5°; C2-O5-C6-F7 -83° | 0.00
- 2: O1-C2-C3-Cl4 -113°; O1-C2-O5-C6 0°; C2-O5-C6-F7 -84° | 0.96
- 3: O1-C2-C3-Cl4 -1°; O1-C2-O5-C6 0°; C2-O5-C6-F7 -179° | 6.81
- 4: O1-C2-C3-Cl4 102°; O1-C2-O5-C6 -2°; C2-O5-C6-F7 178° | 8.20
- 5: O1-C2-C3-Cl4 -103°; O1-C2-O5-C6 -175°; C2-O5-C6-F7 73° | 22.59

## O=C(N[C@]1([N+](=O)[O-])CNCOC1)c1cccc(OC(F)(F)F)c1

- 1: O1-C2-N3-C4 8°; C2-N3-C4-N5 58°; N3-C4-N5-O6 43°; O1-C2-C13-C14 -21°; C16-C17-O18-C19 -94°; N3 on C4 equatorial; N5 on C4 axial | 0.00
- 2: O1-C2-N3-C4 9°; C2-N3-C4-N5 58°; N3-C4-N5-O6 -139°; O1-C2-C13-C14 161°; C16-C17-O18-C19 -90°; N3 on C4 equatorial; N5 on C4 axial | 1.76
- 3: O1-C2-N3-C4 7°; C2-N3-C4-N5 58°; N3-C4-N5-O6 -155°; O1-C2-C13-C14 -155°; C16-C17-O18-C19 -89°; N3 on C4 axial; N5 on C4 equatorial | 2.68
- 4: O1-C2-N3-C4 -12°; C2-N3-C4-N5 -60°; N3-C4-N5-O6 -28°; O1-C2-C13-C14 -29°; C16-C17-O18-C19 -47°; N3 on C4 axial; N5 on C4 equatorial | 13.01
- 5: O1-C2-N3-C4 8°; C2-N3-C4-N5 64°; N3-C4-N5-O6 -161°; O1-C2-C13-C14 -24°; C16-C17-O18-C19 89° | 15.89

## CC(=O)[C@H]1C[C@H]2CN[C@@H](C)[C@@H]3[C@@H](B(O)O)[C@]23C1

- 1: C1-C2-C4-C5 126°; C11-C12-B13-O14 -150°; C12-B13-O14-H34 -1°; C12-B13-O15-H35 -179° | 0.00
- 2: C1-C2-C4-C5 93°; C11-C12-B13-O14 -157°; C12-B13-O14-H34 179°; C12-B13-O15-H35 -2° | 1.74
- 3: C1-C2-C4-C5 -55°; C11-C12-B13-O14 28°; C12-B13-O14-H34 180°; C12-B13-O15-H35 179° | 10.47
- 4: C1-C2-C4-C5 79°; C11-C12-B13-O14 36°; C12-B13-O14-H34 3°; C12-B13-O15-H35 0° | 10.60
- 5: C1-C2-C4-C5 176°; C11-C12-B13-O14 -151°; C12-B13-O14-H34 179°; C12-B13-O15-H35 -179° | 12.68